# Computed conformers (gas phase, atoms numbered as in the SMILES, hydrogens last, ±0.4 kJ/mol)

## CN[C@H]1C[C@H](/C=N/c2cnnnc2[Si](C)(C)C)CCN1

conformer: shape, ΔE (kJ/mol)
1: C1-N2-C3-C4 166°; C4-C5-C6-N7 9°; C6-N7-C8-C9 -48°; N12-C13-Si14-C15 -129°; N2 on C3 equatorial; C6 on C5 axial, 0.00
2: C1-N2-C3-C4 68°; C4-C5-C6-N7 -1°; C6-N7-C8-C9 50°; N12-C13-Si14-C15 -123°; N2 on C3 axial; C6 on C5 equatorial, 2.16
3: C1-N2-C3-C4 -179°; C4-C5-C6-N7 -4°; C6-N7-C8-C9 -53°; N12-C13-Si14-C15 3°; N2 on C3 axial; C6 on C5 equatorial, 2.87
4: C1-N2-C3-C4 -179°; C4-C5-C6-N7 122°; C6-N7-C8-C9 52°; N12-C13-Si14-C15 -5°; N2 on C3 axial; C6 on C5 equatorial, 3.12
5: C1-N2-C3-C4 67°; C4-C5-C6-N7 107°; C6-N7-C8-C9 -60°; N12-C13-Si14-C15 -164°; N2 on C3 axial; C6 on C5 equatorial, 8.44

## CN[C@H]1C[C@H](CC(C)C)N[C@H]2CC[C@](O)(S)C[C@@]12NN

1: C1-N2-C3-C4 62°; C4-C5-C6-C7 57°; C5-C6-C7-C8 58°; C13-C14-O15-H44 -64°; C13-C14-S16-H45 -40°, 0.00
2: C1-N2-C3-C4 144°; C4-C5-C6-C7 -174°; C5-C6-C7-C8 180°; C13-C14-O15-H44 67°; C13-C14-S16-H45 74°; hydrogen bond O15-H···N10 1.80 Å, 8.36
3: C1-N2-C3-C4 -59°; C4-C5-C6-C7 100°; C5-C6-C7-C8 176°; C13-C14-O15-H44 76°; C13-C14-S16-H45 175°; hydrogen bond O15-H···N10 1.82 Å, 8.49
4: C1-N2-C3-C4 69°; C4-C5-C6-C7 77°; C5-C6-C7-C8 -72°; C13-C14-O15-H44 -178°; C13-C14-S16-H45 57°, 9.62
5: C1-N2-C3-C4 78°; C4-C5-C6-C7 58°; C5-C6-C7-C8 56°; C13-C14-O15-H44 68°; C13-C14-S16-H45 -167°, 15.53

## CN[C@H]1C[C@H](CC(C)C)N[C@H]2CC[C@@](O)(S)C[C@]12NN

1: C1-N2-C3-C4 59°; C4-C5-C6-C7 175°; C5-C6-C7-C8 179°; C13-C14-O15-H44 176°; C13-C14-S16-H45 -59°, 0.00
2: C1-N2-C3-C4 71°; C4-C5-C6-C7 175°; C5-C6-C7-C8 -154°; C13-C14-O15-H44 69°; C13-C14-S16-H45 177°; hydrogen bond N20-H···N2 2.11 Å, 5.31
3: C1-N2-C3-C4 70°; C4-C5-C6-C7 55°; C5-C6-C7-C8 178°; C13-C14-O15-H44 170°; C13-C14-S16-H45 -63°, 11.78
4: C1-N2-C3-C4 77°; C4-C5-C6-C7 -73°; C5-C6-C7-C8 151°; C13-C14-O15-H44 -49°; C13-C14-S16-H45 128°; N2 on C3 equatorial; C6 on C5 axial; C12 on C11 equatorial; C17 on C18 equatorial; N19 on C18 axial; N10 on C11 equatorial; O15 on C14 equatorial; S16 on C14 axial; N19 on C18 axial; C3 on C18 equatorial, 12.76
5: C1-N2-C3-C4 143°; C4-C5-C6-C7 -45°; C5-C6-C7-C8 -61°; C13-C14-O15-H44 -37°; C13-C14-S16-H45 73°; hydrogen bond N20-H···N2 2.11 Å, 20.08

## CN[C@H]1C[C@H](CC(C)C)N[C@H]2CC[C@@](O)(S)C[C@@]12NN

1: C1-N2-C3-C4 69°; C4-C5-C6-C7 178°; C5-C6-C7-C8 -45°; C13-C14-O15-H44 -128°; C13-C14-S16-H45 -169°; N2 on C3 equatorial; C6 on C5 axial; C12 on C11 equatorial; C17 on C18 axial; N19 on C18 equatorial; N10 on C11 axial; O15 on C14 axial; S16 on C14 equatorial; N19 on C18 axial; C3 on C18 equatorial, 0.00
2: C1-N2-C3-C4 70°; C4-C5-C6-C7 102°; C5-C6-C7-C8 -61°; C13-C14-O15-H44 -133°; C13-C14-S16-H45 -67°; N2 on C3 equatorial; C6 on C5 axial; C12 on C11 equatorial; C17 on C18 axial; N19 on C18 equatorial; N10 on C11 axial; O15 on C14 axial; S16 on C14 equatorial; N19 on C18 axial; C3 on C18 equatorial, 0.54
3: C1-N2-C3-C4 -39°; C4-C5-C6-C7 -175°; C5-C6-C7-C8 -58°; C13-C14-O15-H44 69°; C13-C14-S16-H45 179°; N2 on C3 equatorial; C6 on C5 axial; C12 on C11 equatorial; C17 on C18 axial; N19 on C18 equatorial; N10 on C11 axial; O15 on C14 axial; S16 on C14 equatorial; N19 on C18 axial; C3 on C18 equatorial; hydrogen bond N19-H···O15 2.04 Å, 2.22
4: C1-N2-C3-C4 139°; C4-C5-C6-C7 99°; C5-C6-C7-C8 175°; C13-C14-O15-H44 -84°; C13-C14-S16-H45 54°; N2 on C3 equatorial; C6 on C5 axial; C12 on C11 equatorial; C17 on C18 axial; N19 on C18 equatorial; N10 on C11 axial; O15 on C14 axial; S16 on C14 equatorial; N19 on C18 axial; C3 on C18 equatorial, 8.35
5: C1-N2-C3-C4 76°; C4-C5-C6-C7 178°; C5-C6-C7-C8 -45°; C13-C14-O15-H44 159°; C13-C14-S16-H45 -58°; N2 on C3 equatorial; C6 on C5 axial; C12 on C11 equatorial; C17 on C18 axial; N19 on C18 equatorial; N10 on C11 axial; O15 on C14 axial; S16 on C14 equatorial; N19 on C18 axial; C3 on C18 equatorial; hydrogen bond N20-H···N2 2.20 Å, 11.70